# Enthalpies of isomers of C4H5F3O4S, computed (isolated molecules, 298.15 K, ±0.9 kJ/mol)

isomer: enthalpy above the lowest of these (kJ/mol)
O=S(=O)(O)O/C=C\CC(F)(F)F: 0.0
O=S(=O)(O)O/C=C/CC(F)(F)F: 5.2